## Calculated reaction enthalpies from bond strengths (isolated molecules, 298.15 K, bond dissociation enthalpies in kcal/mol, ±0.5 kcal/mol)

O=[N+]([O-])CCF + methane, C -> CC(F)C[N+](=O)[O-] + hydrogen, [H][H]: ΔH 7.7 kcal/mol
  broken: C-H in O=[N+]([O-])CCF 99.6, C-H in methane, C 104.7
  formed: C-C in CC(F)C[N+](=O)[O-] 92.5, H-H in hydrogen, [H][H] 104.1

CP(C)CC(O)C#N + hydrogen chloride, Cl -> CP(C)CC(Cl)C#N + water, O: ΔH -1.7 kcal/mol
  broken: C-O in CP(C)CC(O)C#N 83.5, Cl-H in hydrogen chloride, Cl 103.0
  formed: C-Cl in CP(C)CC(Cl)C#N 69.6, O-H in water, O 118.6

CCCSCF + hydrogen peroxide, OO -> water, O + CC(O)CSCF: ΔH -67.1 kcal/mol
  broken: H-C in CCCSCF 97.5, O-O in hydrogen peroxide, OO 50.1
  formed: H-O in water, O 118.6, C-O in CC(O)CSCF 96.1

COCC#CCC#N + hydrogen fluoride, F -> N#CCC#CCF + methanol, CO: ΔH 6.5 kcal/mol
  broken: C-O in COCC#CCC#N 72.5, F-H in hydrogen fluoride, F 136.3
  formed: C-F in N#CCC#CCF 97.6, O-H in methanol, CO 104.7